Calculated reaction energies (gas phase, 298.15 K, from a machine-learned potential, ±0.6 kcal/mol)

| reaction | reaction enthalpy (kcal/mol) | ΔG (kcal/mol) |
| --- | --- | --- |
| Clc1cc2ocnc2cn1 + Cl -> c1cc2ocnc2cn1 + ClCl | 29.6 | 29.1 |
| O=[N+]([O-])c1cncc2ncoc12 + O -> c1cc2ocnc2cn1 + O[N+](=O)[O-] | 23.5 | 22.3 |
| CCNC(=O)CC(=O)O + O -> CCNC(=O)CC=O + OO | 88.6 | 87.1 |
| CCNC(=O)CCO -> CCNC(=O)CC=O + [H][H] | 19.5 | 10.5 |
| O=[N+]([O-])c1cc(O)nc(O)n1 + O -> Oc1ccnc(O)n1 + O[N+](=O)[O-] | 25.9 | 24.6 |
| Oc1cc(Cl)nc(O)n1 + Cl -> Oc1ccnc(O)n1 + ClCl | 30.1 | 29.6 |
| CCCCCCC(C)(O)C#N -> CCCCCCC(C)=O + C#N | 10.1 | -1.8 |
| CCCCCCC(C)=NO + O -> CCCCCCC(C)=O + NO | 10.0 | 7.5 |